Conformers, calculated (gas phase, atoms numbered as in the SMILES, hydrogens last, ±0.1 kcal/mol)

ClC(Cl)[C@H]1CO1:

conformer: shape; relative energy (kcal/mol)
1: Cl1-C2-C4-C5 91°; 0.00
2: Cl1-C2-C4-C5 -26°; 0.77
3: Cl1-C2-C4-C5 -149°; 1.60

ClC(Cl)Oc1ccccc1:

conformer: shape | relative energy (kcal/mol)
1: Cl1-C2-O4-C5 -62°; C2-O4-C5-C6 -92° | 0.00
2: Cl1-C2-O4-C5 154°; C2-O4-C5-C6 18° | 0.29